Geometry and vibrations, calculated (isolated molecules, Å, at the energy minimum)

**Nc1cnc(S(=O)(=O)N[C@@H]2CCC[C@H](C(F)(F)F)C2)cn1, C11H15F3N4O2S**

Frequencies (harmonic, cm-1): 8, 22, 42, 55, 76, 97, 106, 122, 164, 184, 205, 244, 263, 279, 297, 315, 322, 356, 368, 394, 409, 426, 429, 442, 453, 470, 477, 511, 540, 561, 573, 583, 595, 609, 648, 698, 712, 791, 805, 851, 873, 881, 889, 910, 920, 944, 962, 972, 996, 1035, 1062, 1070, 1097, 1114, 1129, 1138, 1156, 1157, 1185, 1212, 1216, 1246, 1250, 1275, 1289, 1310, 1320, 1323, 1334, 1346, 1353, 1373, 1385, 1391, 1398, 1406, 1416, 1432, 1472, 1489, 1496, 1499, 1505, 1513, 1588, 1615, 1655, 3016, 3030, 3031, 3039, 3049, 3069, 3092, 3100, 3104, 3109, 3168, 3214, 3567, 3598, 3724
Zero-point energy: 174.4 kcal/mol
Entropy at 298.15 K (vibrations below 60 cm^-1 counted as 60): 593.5 J/(mol K)
Rotational constants (GHz): 0.348, 0.223, 0.152

36
C11H15F3N4O2S
H -1.566 -1.021 2.744
C -1.951 1.093 2.875
O 2.998 -2.306 1.473
O 2.937 0.186 1.555
C 2.925 -0.004 -1.349
H 2.653 -0.245 -5.105
C -0.784 0.149 0.351
N 0.868 -1.141 1.696
F -3.223 0.405 -1.195
C 1.452 -1.891 -2.523
H -0.424 -0.161 3.769
H 0.846 -2.642 -3.015
N 1.999 -0.843 -4.632
H -1.383 2.010 3.057
H 1.719 -1.673 -5.120
H -0.083 0.261 -0.475
S 2.389 -1.064 1.139
H -3.372 2.096 1.589
C -2.469 1.479 -0.919
F -3.284 2.541 -0.925
H 0.610 0.889 1.818
C -2.716 1.227 1.563
F -1.620 1.633 -1.945
H -1.354 -0.768 0.174
H -2.650 0.986 3.703
C -1.739 1.340 0.395
H -1.158 2.261 0.501
C -0.994 -0.092 2.844
H 0.447 -2.043 1.515
C 2.124 -0.898 -3.274
N 1.531 -1.934 -1.210
C -0.028 0.014 1.672
C 2.275 -0.986 -0.625
H 3.511 0.755 -0.851
N 2.857 0.040 -2.684
H -3.346 0.346 1.414

**O=C(Cc1ccncc1)SCOc1ccccc1, C14H13NO2S**

Frequencies (harmonic, cm-1): 19, 27, 37, 48, 64, 84, 101, 145, 214, 223, 271, 315, 350, 382, 397, 416, 459, 482, 500, 509, 518, 580, 622, 625, 677, 693, 701, 715, 763, 766, 793, 814, 831, 856, 879, 904, 938, 970, 976, 977, 998, 1000, 1009, 1016, 1043, 1045, 1075, 1092, 1103, 1110, 1172, 1191, 1196, 1230, 1240, 1244, 1271, 1284, 1296, 1322, 1350, 1357, 1370, 1445, 1479, 1481, 1493, 1530, 1532, 1612, 1640, 1643, 1649, 1764, 3064, 3066, 3132, 3159, 3171, 3174, 3183, 3192, 3195, 3197, 3202, 3208, 3213
Zero-point energy: 151.6 kcal/mol
Entropy at 298.15 K (vibrations below 60 cm^-1 counted as 60): 535.0 J/(mol K)
Rotational constants (GHz): 0.467, 0.435, 0.278

31
C14H13NO2S
C -1.841 0.659 0.058
H -0.799 1.592 -1.551
C -1.739 -0.252 -2.164
C 1.400 -1.611 -1.420
C -2.504 -1.342 -1.757
C 2.639 0.684 -0.684
O -1.474 1.703 0.871
H -1.053 2.407 2.687
C -1.386 1.472 2.250
N 1.778 -0.777 -2.390
C 1.608 -1.371 -0.067
H 2.414 -0.735 2.392
H -2.332 1.159 2.691
S -0.176 0.184 2.658
H -1.381 -0.188 -3.182
C 2.245 -0.197 0.319
O 1.328 2.277 2.044
H 2.690 1.019 -2.804
H 3.363 0.701 1.927
H 1.262 -2.083 0.669
C -2.932 -1.421 -0.438
H 3.121 1.620 -0.440
H -2.941 -0.510 1.501
C 1.287 1.082 2.155
H 0.896 -2.515 -1.738
C 2.388 0.349 -2.009
H -2.759 -2.122 -2.459
C -2.604 -0.425 0.479
H -3.524 -2.263 -0.110
C 2.430 0.161 1.773
C -1.406 0.746 -1.261

**CC(C)(C)N1CCc2c(C(F)F)nc3nc(NN)nnc3c21, C13H17F2N7**

Frequencies (harmonic, cm-1): 33, 40, 46, 82, 104, 124, 128, 136, 153, 162, 184, 192, 206, 211, 223, 251, 269, 293, 332, 345, 355, 370, 379, 390, 427, 431, 464, 496, 504, 526, 536, 557, 586, 604, 647, 676, 704, 723, 750, 773, 789, 828, 838, 853, 939, 943, 948, 960, 965, 980, 1020, 1052, 1058, 1059, 1076, 1087, 1116, 1133, 1166, 1169, 1199, 1215, 1229, 1246, 1266, 1271, 1281, 1299, 1319, 1338, 1343, 1367, 1375, 1380, 1384, 1399, 1404, 1431, 1463, 1478, 1485, 1492, 1499, 1502, 1509, 1512, 1522, 1531, 1536, 1540, 1586, 1619, 1631, 1712, 3002, 3037, 3043, 3047, 3052, 3106, 3112, 3126, 3130, 3131, 3141, 3154, 3163, 3185, 3466, 3542, 3648
Zero-point energy: 195.6 kcal/mol
Entropy at 298.15 K (vibrations below 60 cm^-1 counted as 60): 607.6 J/(mol K)
Rotational constants (GHz): 0.312, 0.254, 0.149

39
C13H17F2N7
C 0.618 2.228 1.794
N -2.668 -5.266 0.385
C 0.154 0.384 0.387
H 2.262 2.388 -3.243
H 1.428 3.384 -2.060
H 2.335 0.012 -3.182
H -0.666 0.313 -2.477
H -3.304 -4.607 0.822
H 0.061 3.188 -0.075
N -1.259 -1.053 2.431
C 1.200 1.216 -1.817
C -0.751 0.163 2.621
C -0.399 -0.912 0.141
C 1.999 2.466 -2.190
C -0.064 0.898 1.674
C 0.870 2.570 0.330
C -1.075 -1.575 1.211
C -0.083 1.212 -2.648
H 1.624 -0.923 -1.874
H 1.558 2.119 2.338
H 3.031 0.112 -1.560
N -0.342 -1.491 -1.087
F 0.186 1.129 4.554
H 0.169 1.260 -3.707
F -1.783 1.824 3.929
N 0.882 1.263 -0.365
H 1.809 3.090 0.184
N -0.840 -2.661 -1.286
N -1.841 -4.553 -0.493
C -1.420 -3.296 -0.207
H -2.085 -5.619 1.134
C -0.987 0.722 3.997
H 2.924 2.535 -1.619
C 2.099 0.019 -2.117
N -1.586 -2.811 0.998
H -0.689 2.087 -2.406
H 0.020 2.980 2.303
H -1.933 -4.785 -1.466
H -1.455 -0.012 4.647